## Conformers (calculated, isolated molecules, atoms numbered as in the SMILES, hydrogens last, from a machine-learned potential, ±0.4 kJ/mol)

### CC[C@]1(NO)NNC[C@]1(F)OC

| conformer | shape | energy above the lowest (kJ/mol) |
| --- | --- | --- |
| 1 | C1-C2-C3-N4 -53°; C2-C3-N4-O5 -44°; C3-N4-O5-H19 -93°; C8-C9-O11-C12 64° | 0.00 |
| 2 | C1-C2-C3-N4 51°; C2-C3-N4-O5 47°; C3-N4-O5-H19 104°; C8-C9-O11-C12 61° | 1.90 |
| 3 | C1-C2-C3-N4 -50°; C2-C3-N4-O5 -167°; C3-N4-O5-H19 108°; C8-C9-O11-C12 60°; hydrogen bond N7-H···O5 2.29 Å | 8.19 |
| 4 | C1-C2-C3-N4 165°; C2-C3-N4-O5 51°; C3-N4-O5-H19 106°; C8-C9-O11-C12 57° | 8.25 |
| 5 | C1-C2-C3-N4 55°; C2-C3-N4-O5 52°; C3-N4-O5-H19 110°; C8-C9-O11-C12 58° | 14.51 |

### CC[C@]1(NO)NNC[C@@]1(F)OC

| conformer | shape | energy above the lowest (kJ/mol) |
| --- | --- | --- |
| 1 | C1-C2-C3-N4 -55°; C2-C3-N4-O5 -44°; C3-N4-O5-H19 -97°; C8-C9-O11-C12 -57° | 0.00 |
| 2 | C1-C2-C3-N4 -54°; C2-C3-N4-O5 -47°; C3-N4-O5-H19 -132°; C8-C9-O11-C12 -65° | 10.74 |
| 3 | C1-C2-C3-N4 151°; C2-C3-N4-O5 -49°; C3-N4-O5-H19 -88°; C8-C9-O11-C12 -173° | 18.19 |
| 4 | C1-C2-C3-N4 72°; C2-C3-N4-O5 -60°; C3-N4-O5-H19 -132°; C8-C9-O11-C12 -62° | 23.99 |
| 5 | C1-C2-C3-N4 -52°; C2-C3-N4-O5 -165°; C3-N4-O5-H19 -106°; C8-C9-O11-C12 -66°; hydrogen bond N7-H···O5 2.20 Å | 27.30 |

### CCC1(NO/C=N/c2nnoc2C(=O)OC)CCCC1

| conformer | shape | energy above the lowest (kJ/mol) |
| --- | --- | --- |
| 1 | C1-C2-C3-N4 56°; C2-C3-N4-O5 67°; C3-N4-O5-C6 118°; N4-O5-C6-N7 -3°; C6-N7-C8-N9 -8°; hydrogen bond N4-H···N7 2.00 Å | 0.00 |
| 2 | C1-C2-C3-N4 -57°; C2-C3-N4-O5 -65°; C3-N4-O5-C6 -119°; N4-O5-C6-N7 4°; C6-N7-C8-N9 13°; hydrogen bond N4-H···N7 2.01 Å | 1.20 |
| 3 | C1-C2-C3-N4 57°; C2-C3-N4-O5 57°; C3-N4-O5-C6 -134°; N4-O5-C6-N7 6°; C6-N7-C8-N9 18°; hydrogen bond N4-H···N7 2.04 Å | 2.75 |
| 4 | C1-C2-C3-N4 175°; C2-C3-N4-O5 67°; C3-N4-O5-C6 117°; N4-O5-C6-N7 -4°; C6-N7-C8-N9 -8°; hydrogen bond N4-H···N7 2.00 Å | 3.20 |
| 5 | C1-C2-C3-N4 -66°; C2-C3-N4-O5 -62°; C3-N4-O5-C6 126°; N4-O5-C6-N7 -5°; C6-N7-C8-N9 -16°; hydrogen bond N4-H···N7 2.02 Å | 7.16 |

### CC[C@]1(NS(=O)(=O)c2cnon2)C[C@H](Br)CO1

| conformer | shape | energy above the lowest (kJ/mol) |
| --- | --- | --- |
| 1 | C1-C2-C3-N4 -178°; C2-C3-N4-S5 124°; C3-N4-S5-O6 -173°; N4-S5-C8-C9 138° | 0.00 |
| 2 | C1-C2-C3-N4 -177°; C2-C3-N4-S5 83°; C3-N4-S5-O6 -45°; N4-S5-C8-C9 -133° | 0.08 |
| 3 | C1-C2-C3-N4 64°; C2-C3-N4-S5 123°; C3-N4-S5-O6 -172°; N4-S5-C8-C9 139° | 0.59 |
| 4 | C1-C2-C3-N4 -173°; C2-C3-N4-S5 -79°; C3-N4-S5-O6 149°; N4-S5-C8-C9 -172° | 1.06 |
| 5 | C1-C2-C3-N4 -53°; C2-C3-N4-S5 -66°; C3-N4-S5-O6 144°; N4-S5-C8-C9 -110° | 2.93 |

### CC[C@]1(Nc2nccnc2NC(C)=O)C[C@@](F)(S)CCCN1

| conformer | shape | energy above the lowest (kJ/mol) |
| --- | --- | --- |
| 1 | C1-C2-C3-N4 -61°; C2-C3-N4-C5 -58°; C3-N4-C5-N6 -12°; N9-C10-N11-C12 139°; C10-N11-C12-C13 -170°; hydrogen bond N4-H···O14 1.82 Å | 0.00 |
| 2 | C1-C2-C3-N4 174°; C2-C3-N4-C5 64°; C3-N4-C5-N6 10°; N9-C10-N11-C12 -138°; C10-N11-C12-C13 168°; hydrogen bond N4-H···O14 1.82 Å; hydrogen bond N22-H···N6 2.20 Å | 1.95 |
| 3 | C1-C2-C3-N4 -56°; C2-C3-N4-C5 -64°; C3-N4-C5-N6 7°; N9-C10-N11-C12 -138°; C10-N11-C12-C13 171°; hydrogen bond N4-H···O14 1.83 Å | 2.90 |
| 4 | C1-C2-C3-N4 -49°; C2-C3-N4-C5 -51°; C3-N4-C5-N6 -9°; N9-C10-N11-C12 136°; C10-N11-C12-C13 -169°; hydrogen bond N4-H···O14 1.86 Å | 5.91 |
| 5 | C1-C2-C3-N4 59°; C2-C3-N4-C5 -88°; C3-N4-C5-N6 6°; N9-C10-N11-C12 -138°; C10-N11-C12-C13 168°; hydrogen bond N4-H···O14 1.81 Å | 12.27 |

### CC[C@]1(Nc2nnc[nH]2)C[C@H]1CN[C@H]1CCC[C@H](C=O)C1

| conformer | shape | energy above the lowest (kJ/mol) |
| --- | --- | --- |
| 1 | C1-C2-C3-N4 -69°; C2-C3-N4-C5 59°; C3-N4-C5-N6 -125°; C10-C11-C12-N13 164°; C11-C12-N13-C14 173°; hydrogen bond N9-H···N13 1.88 Å | 0.00 |
| 2 | C1-C2-C3-N4 -60°; C2-C3-N4-C5 -121°; C3-N4-C5-N6 -126°; C10-C11-C12-N13 138°; C11-C12-N13-C14 -173°; N13 on C14 equatorial; C19 on C18 axial; hydrogen bond N4-H···N13 2.23 Å | 4.67 |
| 3 | C1-C2-C3-N4 -61°; C2-C3-N4-C5 -121°; C3-N4-C5-N6 -137°; C10-C11-C12-N13 -69°; C11-C12-N13-C14 -64°; N13 on C14 equatorial; C19 on C18 axial | 22.36 |
| 4 | C1-C2-C3-N4 -60°; C2-C3-N4-C5 -59°; C3-N4-C5-N6 139°; C10-C11-C12-N13 -86°; C11-C12-N13-C14 172°; N13 on C14 equatorial; C19 on C18 axial | 27.45 |
| 5 | C1-C2-C3-N4 -62°; C2-C3-N4-C5 -62°; C3-N4-C5-N6 142°; C10-C11-C12-N13 155°; C11-C12-N13-C14 -168° | 28.83 |